**Reaction enthalpies from bond strengths (calculated, isolated molecules, 298.15 K, bond dissociation enthalpies in kJ/mol, ±1.8 kJ/mol)**

C=CC(=C)CC + [H][H] (hydrogen) -> C=CC(=C)C (isoprene) + C (methane); broken C-C in C=CC(=C)CC 326.3, H-H in [H][H] (hydrogen) 435.4; formed C-H in C=CC(=C)C (isoprene) 380.0, C-H in C (methane) 438.0; ΔH 761.7 - 818.0 = -56.3 kJ/mol